Proton affinities, computed (gas phase, 298.15 K, ±2 kJ/mol):

CCc1cccc(C(=O)OCC(C)C)c1:

ion formed                    atom  proton affinity (kJ/mol)
CCc1cccc(C(=[OH+])OCC(C)C)c1  O     871
CCc1cccc(C(=O)[OH+]CC(C)C)c1  O     785

CCc1cccc(C(=O)OCC(N)=O)c1:

ion formed                     atom  proton affinity (kJ/mol)
CCc1cccc(C(=O)OCC(N)=[OH+])c1  O     905

CCc1cccc(C(=O)OCC=O)c1:

ion formed                  atom  proton affinity (kJ/mol)
CCc1cccc(C(=[OH+])OCC=O)c1  O     853
CCc1cccc(C(=O)[OH+]CC=O)c1  O     788

CCc1cccc(C(=O)OCCN)c1:

ion formed                  atom  proton affinity (kJ/mol)
CCc1cccc(C(=O)OCC[NH3+])c1  N     956

CCc1cccc(C(=O)OCCl)c1:

ion formed                 atom  proton affinity (kJ/mol)
CCc1cccc(C(=[OH+])OCCl)c1  O     834

CCc1cccc(C(=O)OCF)c1:

ion formed                atom  proton affinity (kJ/mol)
CCc1cccc(C(=[OH+])OCF)c1  O     831

CCc1cccc(C(=O)OCNC(C)=O)c1:

ion formed                      atom  proton affinity (kJ/mol)
CCc1cccc(C(=O)OCNC(C)=[OH+])c1  O     922

CCc1cccc(C(=O)OCOC)c1:

ion formed                 atom  proton affinity (kJ/mol)
CCc1cccc(C(=[OH+])OCOC)c1  O     879